Conformers (calculated, gas phase, atoms numbered as in the SMILES, hydrogens last, from a machine-learned potential, ±0.1 kcal/mol)

Cc1ccc(/C=C/c2cccc([S@](C)=O)c2)cc1

{"conformer": "1", "shape": "C4-C5-C6-C7 -5°; C6-C7-C8-C9 175°; C11-C12-S13-C14 -77°", "delta_e_kcal_per_mol": 0.00}
{"conformer": "2", "shape": "C4-C5-C6-C7 178°; C6-C7-C8-C9 1°; C11-C12-S13-C14 -79°", "delta_e_kcal_per_mol": 0.35}
{"conformer": "3", "shape": "C4-C5-C6-C7 -6°; C6-C7-C8-C9 -4°; C11-C12-S13-C14 -77°", "delta_e_kcal_per_mol": 0.38}
{"conformer": "4", "shape": "C4-C5-C6-C7 -179°; C6-C7-C8-C9 -171°; C11-C12-S13-C14 104°", "delta_e_kcal_per_mol": 0.44}
{"conformer": "5", "shape": "C4-C5-C6-C7 8°; C6-C7-C8-C9 6°; C11-C12-S13-C14 105°", "delta_e_kcal_per_mol": 0.45}

Cc1ccc(/C=C\c2cccc([S@](C)=O)c2)cc1

{"conformer": "1", "shape": "C4-C5-C6-C7 -136°; C6-C7-C8-C9 -141°; C11-C12-S13-C14 109°", "delta_e_kcal_per_mol": 0.00}
{"conformer": "2", "shape": "C4-C5-C6-C7 -133°; C6-C7-C8-C9 -139°; C11-C12-S13-C14 111°", "delta_e_kcal_per_mol": 0.04}
{"conformer": "3", "shape": "C4-C5-C6-C7 136°; C6-C7-C8-C9 139°; C11-C12-S13-C14 -91°", "delta_e_kcal_per_mol": 1.02}
{"conformer": "4", "shape": "C4-C5-C6-C7 -44°; C6-C7-C8-C9 145°; C11-C12-S13-C14 103°", "delta_e_kcal_per_mol": 1.03}
{"conformer": "5", "shape": "C4-C5-C6-C7 143°; C6-C7-C8-C9 140°; C11-C12-S13-C14 107°", "delta_e_kcal_per_mol": 1.03}

Cc1ccc(/C=C\c2ccccc2)cc1

{"conformer": "1", "shape": "C4-C5-C6-C7 144°; C6-C7-C8-C9 -40°", "delta_e_kcal_per_mol": 0.00}
{"conformer": "2", "shape": "C4-C5-C6-C7 40°; C6-C7-C8-C9 -144°", "delta_e_kcal_per_mol": 0.00}
{"conformer": "3", "shape": "C4-C5-C6-C7 39°; C6-C7-C8-C9 -143°", "delta_e_kcal_per_mol": 0.02}
{"conformer": "4", "shape": "C4-C5-C6-C7 -39°; C6-C7-C8-C9 -41°", "delta_e_kcal_per_mol": 0.04}
{"conformer": "5", "shape": "C4-C5-C6-C7 -38°; C6-C7-C8-C9 -38°", "delta_e_kcal_per_mol": 0.06}

Cc1cccc(/C=C\Br)c1

{"conformer": "1", "shape": "C5-C6-C7-C8 -150°", "delta_e_kcal_per_mol": 0.00}
{"conformer": "2", "shape": "C5-C6-C7-C8 -30°", "delta_e_kcal_per_mol": 0.05}